# Calculated proton affinities (isolated molecules, 298.15 K, machine-learned potential, ±2 kJ/mol)

## O=C(O)c1ncc(-c2ccccc2)cn1

| ion formed | atom | proton affinity (kJ/mol) |
| --- | --- | --- |
| O=C(O)c1ncc(-c2ccccc2)c[nH+]1 | N | 910.2 |
| OC(=[OH+])c1ncc(-c2ccccc2)cn1 | O | 872.7 |

## O=C(O)c1ncc(Br)cn1

| ion formed | atom | proton affinity (kJ/mol) |
| --- | --- | --- |
| O=C(O)c1ncc(Br)c[nH+]1 | N | 873.5 |
| OC(=[OH+])c1ncc(Br)cn1 | O | 843.4 |
| O=C([OH2+])c1ncc(Br)cn1 | O | 746.7 |